Geometry and vibrations of CN(CCl)[C@@H]1N[C@@H](NC(=O)[C@@H]2CCCCS2)CC[C@H]1F, C13H23ClFN3OS, computed (gas phase, Å, at the energy minimum):

43
CN(CCl)[C@@H]1N[C@@H](NC(=O)[C@@H]2CCCCS2)CC[C@H]1F C13H23ClFN3OS
C 0.2874 -2.2514 -4.4515
N 0.3153 -1.5165 -3.1913
C 1.0141 -0.2990 -3.2974
Cl 0.1681 0.9582 -4.3793
C -1.0305 -1.3867 -2.5826
N -1.0827 -0.4886 -1.4620
C -0.2738 -0.8830 -0.3140
N -0.3630 0.1392 0.6986
C 0.2979 1.3063 0.5424
O 1.0751 1.5116 -0.3817
C 0.0971 2.3817 1.6029
C 1.4302 2.6061 2.3351
C 1.2477 3.4593 3.5836
C 0.5806 2.6676 4.7181
C -0.3451 1.5677 4.1992
S -1.2899 2.1107 2.7554
C -0.7946 -2.2056 0.2128
C -0.7683 -3.2478 -0.8984
C -1.5110 -2.7621 -2.1240
F -2.8648 -2.6571 -1.8262
H 0.0805 -3.3040 -4.2801
H 1.2632 -2.1770 -4.9260
H -0.4617 -1.8473 -5.1413
H 1.1271 0.2145 -2.3500
H 1.9735 -0.4535 -3.7763
H -1.7294 -1.0091 -3.3376
H -0.8697 0.4595 -1.7453
H 0.7877 -0.9797 -0.5688
H -1.1362 0.1323 1.3483
H -0.1531 3.2937 1.0597
H 2.1131 3.0712 1.6268
H 1.8674 1.6405 2.6020
H 2.2111 3.8411 3.9198
H 0.6359 4.3257 3.3270
H 0.0164 3.3458 5.3578
H 1.3448 2.1975 5.3410
H -1.0837 1.2823 4.9459
H 0.2111 0.6698 3.9327
H -1.8199 -2.0614 0.5590
H -0.1858 -2.5298 1.0568
H 0.2629 -3.4514 -1.1940
H -1.2118 -4.1852 -0.5645
H -1.4331 -3.4858 -2.9324

Frequencies (harmonic, cm-1): 18, 27, 39, 46, 61, 73, 96, 114, 126, 155, 165, 196, 205, 210, 239, 266, 286, 329, 338, 353, 366, 389, 409, 422, 441, 477, 502, 514, 532, 547, 601, 614, 620, 639, 698, 746, 755, 769, 782, 786, 848, 862, 883, 908, 933, 940, 951, 962, 981, 989, 1011, 1026, 1047, 1050, 1088, 1094, 1110, 1112, 1138, 1138, 1143, 1160, 1173, 1198, 1205, 1222, 1239, 1246, 1269, 1274, 1278, 1287, 1307, 1321, 1323, 1333, 1338, 1348, 1365, 1369, 1374, 1391, 1392, 1396, 1400, 1415, 1434, 1463, 1477, 1477, 1489, 1490, 1504, 1505, 1510, 1513, 1516, 1526, 1550, 1713, 3003, 3008, 3014, 3034, 3036, 3048, 3050, 3051, 3061, 3073, 3086, 3098, 3100, 3100, 3108, 3110, 3111, 3120, 3120, 3143, 3196, 3535, 3560
Zero-point energy: 231.2 kcal/mol
Entropy at 298.15 K (vibrations below 60 cm^-1 counted as 60): 619.5 J/(mol K)
Rotational constants (GHz): 0.497, 0.144, 0.123